Conformers, calculated (gas phase, atoms numbered as in the SMILES, hydrogens last, ±0.1 kcal/mol):

C=CC(=O)CCc1ccccc1:

{"conformer": "1", "shape": "C1-C2-C3-O4 180°; C2-C3-C5-C6 180°; C3-C5-C6-C7 180°; C5-C6-C7-C8 -89°", "energy_above_the_lowest_kcal_per_mol": 0.00}
{"conformer": "2", "shape": "C1-C2-C3-O4 179°; C2-C3-C5-C6 -178°; C3-C5-C6-C7 180°; C5-C6-C7-C8 -82°", "energy_above_the_lowest_kcal_per_mol": 0.03}
{"conformer": "3", "shape": "C1-C2-C3-O4 179°; C2-C3-C5-C6 -164°; C3-C5-C6-C7 75°; C5-C6-C7-C8 -95°", "energy_above_the_lowest_kcal_per_mol": 0.10}
{"conformer": "4", "shape": "C1-C2-C3-O4 -168°; C2-C3-C5-C6 -110°; C3-C5-C6-C7 66°; C5-C6-C7-C8 -94°", "energy_above_the_lowest_kcal_per_mol": 0.24}
{"conformer": "5", "shape": "C1-C2-C3-O4 0°; C2-C3-C5-C6 180°; C3-C5-C6-C7 180°; C5-C6-C7-C8 -88°", "energy_above_the_lowest_kcal_per_mol": 0.32}

C=CC(=O)COC(C)=O:

{"conformer": "1", "shape": "C1-C2-C3-O4 -178°; C2-C3-C5-O6 180°; C3-C5-O6-C7 75°; C5-O6-C7-C8 -171°", "energy_above_the_lowest_kcal_per_mol": 0.00}
{"conformer": "2", "shape": "C1-C2-C3-O4 1°; C2-C3-C5-O6 180°; C3-C5-O6-C7 -74°; C5-O6-C7-C8 173°", "energy_above_the_lowest_kcal_per_mol": 0.06}
{"conformer": "3", "shape": "C1-C2-C3-O4 -5°; C2-C3-C5-O6 -21°; C3-C5-O6-C7 -69°; C5-O6-C7-C8 -179°", "energy_above_the_lowest_kcal_per_mol": 1.12}
{"conformer": "4", "shape": "C1-C2-C3-O4 156°; C2-C3-C5-O6 -31°; C3-C5-O6-C7 -62°; C5-O6-C7-C8 180°", "energy_above_the_lowest_kcal_per_mol": 1.51}
{"conformer": "5", "shape": "C1-C2-C3-O4 -4°; C2-C3-C5-O6 -30°; C3-C5-O6-C7 172°; C5-O6-C7-C8 179°", "energy_above_the_lowest_kcal_per_mol": 1.65}